Calculated positions (bohr) and forces (hartree/bohr, ±0.00018), distorted molecules. Atoms in the order of the SMILES, hydrogens last

**C[Si](C)(C)CC(=O)/N=C\C1CCC1**

Energy above the relaxed shape: 0.0939 hartree

atom x y z Fx Fy Fz
C1 -0.512 -4.084 -7.176 -0.0440 -0.0206 0.0215
Si2 -1.711 -3.403 -3.872 -0.0056 0.0290 0.0047
C3 -1.207 -6.021 -1.663 0.0249 -0.0180 0.0187
C4 -5.067 -2.359 -3.864 -0.0039 -0.0128 -0.0625
C5 0.174 -0.433 -2.530 0.0952 -0.1054 -0.1675
C6 -0.896 0.690 -0.695 -0.1338 0.1322 0.2092
O7 -2.511 2.582 -0.605 0.0676 -0.0753 -0.0183
N8 -0.518 -0.633 1.752 0.0234 0.0294 0.0352
C9 0.718 0.467 3.652 -0.0229 0.0309 -0.1073
C10 1.918 3.085 3.494 -0.0135 -0.0049 -0.0085
C11 4.407 3.585 4.973 0.0007 0.0085 -0.0187
C12 3.280 6.208 5.600 0.0398 0.0317 0.0557
C13 0.662 5.209 5.243 -0.0173 -0.0121 -0.0174
H14 -0.979 -2.594 -8.446 0.0048 0.0147 -0.0087
H15 1.423 -4.484 -6.975 0.0267 -0.0050 -0.0089
H16 -1.586 -5.770 -7.899 0.0143 0.0113 0.0082
H17 -2.316 -7.680 -2.230 0.0051 0.0017 0.0018
H18 0.856 -6.545 -1.560 -0.0181 0.0004 -0.0099
H19 -1.556 -5.638 0.361 -0.0085 0.0059 -0.0126
H20 -6.216 -3.988 -4.584 0.0089 0.0107 -0.0033
H21 -5.850 -2.135 -2.095 -0.0107 0.0162 0.0428
H22 -5.479 -0.684 -5.145 0.0061 -0.0202 0.0194
H23 2.126 -1.229 -2.394 -0.0152 0.0047 0.0170
H24 0.333 0.737 -4.133 -0.0058 0.0180 -0.0251
H25 0.833 -0.364 5.396 -0.0007 -0.0301 0.0408
H26 2.144 3.746 1.468 -0.0085 -0.0066 0.0252
H27 6.142 3.635 3.734 -0.0140 -0.0105 0.0235
H28 4.376 2.365 6.677 0.0132 0.0072 -0.0112
H29 3.872 7.781 4.335 -0.0079 -0.0172 0.0007
H30 3.784 6.976 7.599 -0.0094 -0.0131 -0.0312
H31 -0.671 6.487 4.325 -0.0019 -0.0058 0.0009
H32 -0.232 4.398 6.978 0.0108 0.0050 -0.0140

**CO[C@H](Cl)CCCC#N**

Energy above the relaxed shape: 0.1820 hartree

atom x y z Fx Fy Fz
C1 1.699 -1.128 -4.884 -0.1383 -0.0053 0.0149
O2 0.303 -0.303 -2.131 0.0710 -0.0083 -0.0718
C3 2.364 0.425 -0.660 -0.0330 -0.0601 -0.0047
Cl4 4.175 -2.293 0.233 0.0184 -0.0308 0.0028
C5 1.414 1.364 1.644 -0.0554 0.1070 0.0941
C6 -0.415 -0.237 3.529 -0.0257 0.0699 -0.0984
C7 -3.011 -0.802 2.217 0.0192 -0.0296 -0.0859
C8 -4.572 1.423 1.081 0.2868 -0.4932 0.1649
N9 -5.446 3.062 0.644 -0.2516 0.4602 -0.1323
H10 -0.349 -1.343 -5.980 0.0603 0.0058 0.0213
H11 2.493 -2.986 -4.765 0.0111 -0.0005 0.0088
H12 2.708 0.408 -5.666 0.0146 0.0135 0.0016
H13 3.825 1.408 -1.504 0.0166 0.0350 -0.0241
H14 0.277 3.248 1.217 0.0171 -0.0360 0.0011
H15 2.912 2.236 2.874 -0.0059 -0.0169 -0.0127
H16 -0.851 0.832 5.143 0.0066 0.0128 0.0234
H17 0.653 -1.783 3.740 0.0249 -0.0677 0.0233
H18 -2.675 -2.399 0.375 -0.0085 0.0526 0.0554
H19 -4.030 -1.887 3.514 -0.0283 -0.0084 0.0183